**Reaction enthalpies from bond strengths, calculated (gas phase, 298.15 K, bond dissociation enthalpies in kJ/mol, from a machine-learned potential, ±2 kJ/mol)**

CCCCC(C)C(C)=O + hydrogen bromide, Br → bromomethane, CBr + CCCC(C)C(C)=O; broken C-C in CCCCC(C)C(C)=O 374, Br-H in hydrogen bromide, Br 365; formed C-Br in bromomethane, CBr 294, C-H in CCCC(C)C(C)=O 424; ΔH 739 - 718 = 21 kJ/mol

OCc1cnccc1C(F)(F)F + chlorine, ClCl → FC(F)(F)c1ccncc1Cl + OCCl; broken C-C in OCc1cnccc1C(F)(F)F 419, Cl-Cl in chlorine, ClCl 242; formed C-Cl in FC(F)(F)c1ccncc1Cl 398, C-Cl in OCCl 348; ΔH 661 - 746 = -85 kJ/mol